**Bond dissociation enthalpies (calculated, isolated molecules, 298.15 K, ±0.5 kcal/mol)**

**C=C(C)COCP(C)C**

bond: radicals formed; bond dissociation enthalpy (kcal/mol)
C-O: [CH2]C(=C)C + CP(C)C[O]; 65.2
C-P: [CH2]OCC(=C)C + C[P]C; 68.8
C-P: C=C(C)COC[P]C + methyl radical ([CH3]); 75.8
C-O: C=C(C)C[O] + [CH2]P(C)C; 79.7
C-H: C=C(C)[CH]OCP(C)C + hydrogen atom ([H]); 83.3
C-H: [CH2]C(=C)COCP(C)C + hydrogen atom ([H]); 89.1
C-H: C=C(C)CO[CH]P(C)C + hydrogen atom ([H]); 91.7
C-C: C=[C]C + [CH2]OCP(C)C; 95.8
C-H: [CH2]P(C)COCC(=C)C + hydrogen atom ([H]); 98.5
C-C: C=[C]COCP(C)C + methyl radical ([CH3]); 101.6
C-H: [CH]=C(C)COCP(C)C + hydrogen atom ([H]); 111.9

**C=CCCOCSC**

C-S: [CH2]OCCC=C + C[S]; 71.3
C-C: allyl radical ([CH2]C=C) + [CH2]OCSC; 72.9
C-S: C=CCCOC[S] + methyl radical ([CH3]); 74.2
C-O: C=CCC[O] + [CH2]SC; 79.6
C-O: [CH2]CC=C + CSC[O]; 85.5
C-H: C=C[CH]COCSC + hydrogen atom ([H]); 86.0
C-H: C=CCCO[CH]SC + hydrogen atom ([H]); 93.4
C-H: [CH2]SCOCCC=C + hydrogen atom ([H]); 94.6
C-H: C=CC[CH]OCSC + hydrogen atom ([H]); 95.8
C-C: vinyl radical ([CH]=C) + [CH2]COCSC; 101.2
C-H: C=[C]CCOCSC + hydrogen atom ([H]); 108.0
C-H: [CH]=CCCOCSC + hydrogen atom ([H]); 111.1

**C=CCCOCc1cccs1**

C-O: C=CCC[O] + [CH2]c1cccs1; 70.8
C-C: allyl radical ([CH2]C=C) + [CH2]OCc1cccs1; 72.9
C-H: C=CCCO[CH]c1cccs1 + hydrogen atom ([H]); 83.4
C-H: C=C[CH]COCc1cccs1 + hydrogen atom ([H]); 86.3
C-O: [CH2]CC=C + [O]Cc1cccs1; 87.8
C-H: C=CC[CH]OCc1cccs1 + hydrogen atom ([H]); 95.5
C-C: vinyl radical ([CH]=C) + [CH2]COCc1cccs1; 101.2
C-C: [CH2]OCCC=C + [c]1cccs1; 104.5
C-H: C=[C]CCOCc1cccs1 + hydrogen atom ([H]); 108.1
C-H: [CH]=CCCOCc1cccs1 + hydrogen atom ([H]); 111.0
C-H: C=CCCOCc1c[c]cs1 + hydrogen atom ([H]); 115.4
C-H: C=CCCOCc1[c]ccs1 + hydrogen atom ([H]); 115.4
C-H: C=CCCOCc1cc[c]s1 + hydrogen atom ([H]); 117.5